**Reaction energies, computed (gas phase, 298.15 K, from a machine-learned potential, ±0.8 kcal/mol)**

reaction: reaction enthalpy (kcal/mol), Gibbs energy of reaction (kcal/mol)
- CS(=O)(=O)C1CN(c2ccccc2)CCO1 + O[N+](=O)[O-] = CS(=O)(=O)C1CN(c2cccc([N+](=O)[O-])c2)CCO1 + O: -30.8, -29.1
- CS(=O)(=O)C1CN(c2ccccc2)CCO1 + O[N+](=O)[O-] = CS(=O)(=O)C1CN(c2ccccc2[N+](=O)[O-])CCO1 + O: -26.0, -24.3
- CS(=O)(=O)C1CN(c2ccccc2)CCO1 + ClCl = CS(=O)(=O)C1(Cl)CN(c2ccccc2)CCO1 + Cl: -30.2, -29.2
- CS(=O)(=O)C1CN(c2ccccc2)CCO1 + ClCl = CS(=O)(=O)C1CN(c2ccc(Cl)cc2)CCO1 + Cl: -29.0, -28.1
- CC(=O)NC(O)C(=O)OCCN = CC(=O)NC(=O)C(=O)OCCN + [H][H]: 13.4, 4.9
- CC(=O)NC(O)C(=O)OCCN + ClCl = CC(=O)NC(O)(Cl)C(=O)OCCN + Cl: -30.7, -29.6
- CC(=O)NC(O)C(=O)OCCN + C = CCOC(=O)C(O)NC(C)=O + CN: 4.7, 2.6
- CC(=O)NC(O)C(=O)OCCN + ClCl = CC(=O)NC(O)C(=O)OCC(N)Cl + Cl: -31.9, -31.0
- N#CCC1C=C1CCO = N#CCC1C=C1CC=O + [H][H]: 20.2, 11.1
- N#CCC1C=C1CCO + Cl = N#CCC1C(Cl)C1CCO: -33.5, -22.3
- N#CCC1C=C1CCO + Cl = N#CCC1CC1(Cl)CCO: -35.7, -24.1
- N#CCC1C=C1CCO + C = CC#N + CC1C=C1CCO: 4.9, 3.1
- NC(=O)c1ccc2ccc(C=O)cc2n1 + O[N+](=O)[O-] = NC(=O)c1ccc2ccc(C=O)c([N+](=O)[O-])c2n1 + O: -21.5, -20.2
- NC(=O)c1ccc2ccc(C=O)cc2n1 + C = Cc1ccc2ccc(C=O)cc2n1 + NC=O: 10.1, 7.0
- NC(=O)c1ccc2ccc(C=O)cc2n1 + C = C=O + Cc1ccc2ccc(C(N)=O)nc2c1: 11.6, 9.9
- NC(=O)c1ccc2ccc(C=O)cc2n1 + O[N+](=O)[O-] = NC(=O)c1nc2cc(C=O)ccc2cc1[N+](=O)[O-] + O: -18.9, -17.5
- CC#CC(C)O[N+](=O)[O-] + C = C#CC + CC(C)O[N+](=O)[O-]: 1.9, 1.9
- CC#CC(C)O[N+](=O)[O-] + [H][H] = CC=CC(C)O[N+](=O)[O-]: -41.8, -32.0
- CC#CC(C)O[N+](=O)[O-] + ClCl = CC#CC(CCl)O[N+](=O)[O-] + Cl: -25.5, -25.1
- CC#CC(C)O[N+](=O)[O-] + O = CC#CC(C)O + O[N+](=O)[O-]: 4.8, 3.3
- CC(=O)OCCC(CC=O)Cc1ccccc1 + C = CC(=O)OCCC(C)CC=O + Cc1ccccc1: 4.4, 0.6
- CC(=O)OCCC(CC=O)Cc1ccccc1 + C = CCC(CC=O)Cc1ccccc1 + COC(C)=O: 6.5, 3.4
- CC(=O)OCCC(CC=O)Cc1ccccc1 + C#N = CC(=O)OCCC(Cc1ccccc1)CC(O)C#N: -13.9, -1.5
- CC(=O)OCCC(CC=O)Cc1ccccc1 + ClCl = CC(=O)OCCC(Cc1ccccc1)C(Cl)C=O + Cl: -28.0, -27.3
- C=CS(=O)(=O)CCOC + BrBr = COCCS(=O)(=O)C(Br)CBr: -24.1, -12.5
- C=CS(=O)(=O)CCOC + ClCl = C=CS(=O)(=O)CCOCCl + Cl: -30.8, -30.2
- C=CS(=O)(=O)CCOC + Br = COCCS(=O)(=O)CCBr: -18.9, -8.3
- C=CS(=O)(=O)CCOC + C=CC=C = COCCS(=O)(=O)C1CC=CCC1: -43.6, -28.8
- CS(=O)(=O)c1cccc(C(=O)OCC#N)c1 + ClCl = CS(=O)(=O)c1cccc(C(=O)OC(Cl)C#N)c1 + Cl: -23.7, -23.0
- CS(=O)(=O)c1cccc(C(=O)OCC#N)c1 + ClCl = CS(=O)(=O)c1cc(Cl)cc(C(=O)OCC#N)c1 + Cl: -27.5, -26.9
- CS(=O)(=O)c1cccc(C(=O)OCC#N)c1 + O = CS(=O)(=O)c1cccc(C(=O)O)c1 + N#CCO: 2.2, 0.4
- CS(=O)(=O)c1cccc(C(=O)OCC#N)c1 + ClCl = N#CCOC(=O)c1cccc(S(=O)(=O)CCl)c1 + Cl: -23.0, -22.2